## Enthalpies of homolysis (computed, isolated molecules, 298.15 K, some bonds left out, ±1.9 kJ/mol)

### C=CCC(C)C=C

bond	radicals formed	enthalpy of homolysis (kJ/mol)
C-C	[CH]=C (vinyl radical) + [CH2]C(C)C=C	422
C-C	[CH2]C=C (allyl radical) + C=C[CH]C	247
C-C	C=C[CH]CC=C + [CH3] (methyl radical)	314
C-C	C=CC[CH]C + [CH]=C (vinyl radical)	416
C-H	[CH]=CCC(C)C=C + [H] (hydrogen atom)	464
C-H	C=[C]CC(C)C=C + [H] (hydrogen atom)	451
C-H	C=C[CH]C(C)C=C + [H] (hydrogen atom)	360
C-H	C=CC[C](C)C=C + [H] (hydrogen atom)	349
C-H	[CH2]C(C=C)CC=C + [H] (hydrogen atom)	428
C-H	C=[C]C(C)CC=C + [H] (hydrogen atom)	452
C-H	[CH]=CC(C)CC=C + [H] (hydrogen atom)	465

### C=CCC(C)N=[N+]=[N-]

bond	radicals formed	enthalpy of homolysis (kJ/mol)
C-C	[CH]=C (vinyl radical) + [CH2]C(C)N=[N+]=[N-]	424
C-C	[CH2]C=C (allyl radical) + C[CH]N=[N+]=[N-]	277
C-C	C=CC[CH]N=[N+]=[N-] + [CH3] (methyl radical)	342
C-N	C=CC[CH]C + [N]=[N+]=[N-]	307
C-H	[CH]=CCC(C)N=[N+]=[N-] + [H] (hydrogen atom)	465
C-H	C=[C]CC(C)N=[N+]=[N-] + [H] (hydrogen atom)	452
C-H	C=C[CH]C(C)N=[N+]=[N-] + [H] (hydrogen atom)	360
C-H	C=CC[C](C)N=[N+]=[N-] + [H] (hydrogen atom)	376
C-H	[CH2]C(CC=C)N=[N+]=[N-] + [H] (hydrogen atom)	430

### C=CCC(C)N[N+](=O)[O-]

bond	radicals formed	enthalpy of homolysis (kJ/mol)
C-C	[CH]=C (vinyl radical) + [CH2]C(C)N[N+](=O)[O-]	426
C-C	[CH2]C=C (allyl radical) + C[CH]N[N+](=O)[O-]	294
C-C	C=CC[CH]N[N+](=O)[O-] + [CH3] (methyl radical)	354
C-N	C=CC[CH]C + [NH][N+](=O)[O-]	386
C-H	[CH]=CCC(C)N[N+](=O)[O-] + [H] (hydrogen atom)	465
C-H	C=[C]CC(C)N[N+](=O)[O-] + [H] (hydrogen atom)	450
C-H	C=C[CH]C(C)N[N+](=O)[O-] + [H] (hydrogen atom)	366
C-H	C=CC[C](C)N[N+](=O)[O-] + [H] (hydrogen atom)	399
C-H	[CH2]C(CC=C)N[N+](=O)[O-] + [H] (hydrogen atom)	428
N-H	C=CCC(C)[N][N+](=O)[O-] + [H] (hydrogen atom)	423
N-N	C=CCC(C)[NH] + O=[N+][O-]	217

### C=CCC(C)OC

bond	radicals formed	enthalpy of homolysis (kJ/mol)
C-C	[CH]=C (vinyl radical) + [CH2]C(C)OC	425
C-C	[CH2]C=C (allyl radical) + C[CH]OC	297
C-C	C=CC[CH]OC + [CH3] (methyl radical)	361
C-O	C=CC[CH]C + C[O] (methoxy radical)	362
C-O	C=CCC(C)[O] + [CH3] (methyl radical)	352
C-H	[CH]=CCC(C)OC + [H] (hydrogen atom)	466
C-H	C=[C]CC(C)OC + [H] (hydrogen atom)	451
C-H	C=C[CH]C(C)OC + [H] (hydrogen atom)	359
C-H	C=CC[C](C)OC + [H] (hydrogen atom)	398
C-H	[CH2]C(CC=C)OC + [H] (hydrogen atom)	426
C-H	[CH2]OC(C)CC=C + [H] (hydrogen atom)	399

### C=CCC(C)ON=O

bond	radicals formed	enthalpy of homolysis (kJ/mol)
C-C	[CH]=C (vinyl radical) + [CH2]C(C)ON=O	425
C-O	C=CC[CH]C + [O]N=O	258
N-O	C=CCC(C)[O] + [N]=O	179
C-H	[CH]=CCC(C)ON=O + [H] (hydrogen atom)	465
C-H	C=[C]CC(C)ON=O + [H] (hydrogen atom)	453
C-H	C=C[CH]C(C)ON=O + [H] (hydrogen atom)	364
C-H	C=CC[C](C)ON=O + [H] (hydrogen atom)	409
C-H	[CH2]C(CC=C)ON=O + [H] (hydrogen atom)	430

### C=CCC(C)S

bond	radicals formed	enthalpy of homolysis (kJ/mol)
C-C	[CH]=C (vinyl radical) + [CH2]C(C)S	418
C-C	[CH2]C=C (allyl radical) + C[CH]S	290
C-C	C=CC[CH]S + [CH3] (methyl radical)	350
C-S	C=CC[CH]C + [SH] (sulfanyl radical)	313
C-H	[CH]=CCC(C)S + [H] (hydrogen atom)	467
C-H	C=[C]CC(C)S + [H] (hydrogen atom)	451
C-H	C=C[CH]C(C)S + [H] (hydrogen atom)	357
C-H	C=CC[C](C)S + [H] (hydrogen atom)	388
C-H	[CH2]C(S)CC=C + [H] (hydrogen atom)	425
S-H	C=CCC(C)[S] + [H] (hydrogen atom)	370

### C=CCC(C)SC

bond	radicals formed	enthalpy of homolysis (kJ/mol)
C-C	[CH]=C (vinyl radical) + [CH2]C(C)SC	415
C-C	[CH2]C=C (allyl radical) + C[CH]SC	283
C-C	C=CC[CH]SC + [CH3] (methyl radical)	345
C-S	C=CC[CH]C + C[S]	302
C-S	C=CCC(C)[S] + [CH3] (methyl radical)	309
C-H	[CH]=CCC(C)SC + [H] (hydrogen atom)	465
C-H	C=[C]CC(C)SC + [H] (hydrogen atom)	451
C-H	C=C[CH]C(C)SC + [H] (hydrogen atom)	359
C-H	C=CC[C](C)SC + [H] (hydrogen atom)	385
C-H	[CH2]C(CC=C)SC + [H] (hydrogen atom)	423
C-H	[CH2]SC(C)CC=C + [H] (hydrogen atom)	390

### C=CCC(C)[N+](=O)[O-]

bond	radicals formed	enthalpy of homolysis (kJ/mol)
C-C	[CH]=C (vinyl radical) + [CH2]C(C)[N+](=O)[O-]	427
C-C	[CH2]C=C (allyl radical) + C[CH][N+](=O)[O-]	303
C-C	C=CC[CH][N+](=O)[O-] + [CH3] (methyl radical)	371
C-H	[CH]=CCC(C)[N+](=O)[O-] + [H] (hydrogen atom)	468
C-H	C=[C]CC(C)[N+](=O)[O-] + [H] (hydrogen atom)	454
C-H	C=C[CH]C(C)[N+](=O)[O-] + [H] (hydrogen atom)	364
C-H	C=CC[C](C)[N+](=O)[O-] + [H] (hydrogen atom)	393
C-H	[CH2]C(CC=C)[N+](=O)[O-] + [H] (hydrogen atom)	431
C-N	C=CC[CH]C + O=[N+][O-]	264